Bond lengths and angles (computed, gas phase, atoms numbered as in the SMILES, hydrogens last)

COC(=O)/C=C\C=C/S(C)(=O)=O

bond,length (Å)
C1-O2,1.432
O2-C3,1.343
C3=O4,1.209
C3-C5,1.480
C5=C6,1.346
C6-C7,1.454
C7=C8,1.343
C8-S9,1.760
S9-C10,1.767
S9=O11,1.434
S9=O12,1.432

angle,value (degrees)
C1-O2-C3,114.4
O2-C3-O4,123.0
O2-C3-C5,109.7
O4-C3-C5,127.3
C3-C5-C6,126.0
C5-C6-C7,124.7
C6-C7-C8,126.8
C7-C8-S9,127.8
C8-S9-C10,102.8
C8-S9-O11,110.6
C8-S9-O12,106.5
C10-S9-O11,107.6
C10-S9-O12,107.9
O11-S9-O12,120.1

COC(=O)/C=C\C=C\S(C)(=O)=O

bond,length (Å)
C1-O2,1.432
O2-C3,1.343
C3=O4,1.207
C3-C5,1.480
C5=C6,1.344
C6-C7,1.453
C7=C8,1.339
C8-S9,1.755
S9-C10,1.766
S9=O11,1.433
S9=O12,1.431

angle,value (degrees)
C1-O2-C3,114.3
O2-C3-O4,123.4
O2-C3-C5,109.7
O4-C3-C5,126.9
C3-C5-C6,125.1
C5-C6-C7,126.6
C6-C7-C8,120.8
C7-C8-S9,120.9
C8-S9-C10,103.3
C8-S9-O11,107.1
C8-S9-O12,108.7
C10-S9-O11,107.7
C10-S9-O12,107.9
O11-S9-O12,120.8

COC(=O)/C=C/C=C/[S@@](C)=O

bond,length (Å)
C1-O2,1.431
O2-C3,1.343
C3=O4,1.207
C3-C5,1.476
C5=C6,1.340
C6-C7,1.448
C7=C8,1.338
C8-S9,1.772
S9-C10,1.800
S9=O11,1.479

angle,value (degrees)
C1-O2-C3,114.3
O2-C3-O4,123.6
O2-C3-C5,110.9
O4-C3-C5,125.5
C3-C5-C6,120.2
C5-C6-C7,123.1
C6-C7-C8,123.0
C7-C8-S9,119.4
C8-S9-C10,95.8
C8-S9-O11,107.3
C10-S9-O11,107.0

COC(=O)/C=C\C=C\[S@@](C)=O

bond,length (Å)
C1-O2,1.431
O2-C3,1.346
C3=O4,1.207
C3-C5,1.477
C5=C6,1.345
C6-C7,1.452
C7=C8,1.339
C8-S9,1.771
S9-C10,1.801
S9=O11,1.477

angle,value (degrees)
C1-O2-C3,114.2
O2-C3-O4,123.1
O2-C3-C5,109.8
O4-C3-C5,127.1
C3-C5-C6,125.0
C5-C6-C7,127.1
C6-C7-C8,120.8
C7-C8-S9,120.1
C8-S9-C10,95.8
C8-S9-O11,107.8
C10-S9-O11,107.0

COC(=O)/C=C\C=C/SC

bond,length (Å)
C1-O2,1.430
O2-C3,1.348
C3=O4,1.209
C3-C5,1.472
C5=C6,1.348
C6-C7,1.445
C7=C8,1.348
C8-S9,1.743
S9-C10,1.801

angle,value (degrees)
C1-O2-C3,114.3
O2-C3-O4,122.7
O2-C3-C5,110.0
O4-C3-C5,127.3
C3-C5-C6,124.9
C5-C6-C7,127.3
C6-C7-C8,122.9
C7-C8-S9,125.3
C8-S9-C10,99.4